Calculated isomers (gas phase, 298.15 K)

C13H15NO (±3 kJ/mol):

isomer: relative enthalpy (kJ/mol)
- COc1cc2ccncc2cc1C(C)C: 0.0
- C=CC/C=C\O[C@@H](C=C)c1ccncc1: 223.2
- C#CC/N=C(\Cc1ccc(C)cc1)OC: 213.0
- O=C1C[C@@H](C2CC2)CN1c1ccccc1: 26.6
- C#CCC(=O)Nc1cccc(C(C)C)c1: 93.6

C13H18N4O2S (±1.3 kJ/mol):

- C[C@@]1(N)C[C@H](C(=O)c2ccnc(NCC(N)=O)c2)CS1: 0.0
- C[C@@]1(N)C[C@@H](C(=O)c2ccnc(NCC(N)=O)c2)CS1: 7.6

C11H19NO5S (±3 kJ/mol):

- O=S(=O)([C@@H]1CC[C@@H]1O)[C@H]1C[C@@H]2COCN[C@@H]2CO1: 212.2
- CC(=O)N[C@@]1(O)CO[C@@H]2CC[C@@H](S(C)(=O)=O)C[C@@H]21: 0.0
- CON[C@@H]1CCO[C@H](/C=C/OCC(=O)OC)[C@@H]1S: 341.8

C10H6N6O (±3 kJ/mol):

- C(=N\c1ncc2ccccc2n1)/c1nnon1: 95.4
- c1coc(/N=N/c2cnc3nccnc3n2)c1: 54.7
- c1ncc(Oc2cc3nncnc3cn2)cn1: 0.0
- C(=C\c1nnc2onnc2n1)/c1ccccn1: 151.6
- C#Cc1cn(C(=O)Nc2nc[nH]n2)cc1C#N: 4.3

C5H6ClNO2 (±0.8 kJ/mol):

- O=C(CCl)/N=C/[C@@H]1CO1: 0.0
- O=C(CCl)/N=C\[C@@H]1CO1: 0.0

C10H17BrO (±0.9 kJ/mol):

- CC(C)(C)[C@@H]1C[C@@H](Br)CCC1=O: 0.0
- CC(C)(C)[C@@H]1C[C@H](Br)CCC1=O: 2.3